Bond dissociation enthalpies of COC(=O)CNC(=O)c1cccc(CO)c1, computed (gas phase, 298.15 K, ±0.6 kcal/mol)

| bond | radicals formed | bond dissociation enthalpy (kcal/mol) |
| --- | --- | --- |
| C-O | methyl radical ([CH3]) + [O]C(=O)CNC(=O)c1cccc(CO)c1 | 89.9 |
| C-O | methoxy radical (C[O]) + O=[C]CNC(=O)c1cccc(CO)c1 | 101.8 |
| C-C | CO[C]=O + [CH2]NC(=O)c1cccc(CO)c1 | 87.1 |
| C-N | [CH2]C(=O)OC + [NH]C(=O)c1cccc(CO)c1 | 91.2 |
| C-N | COC(=O)C[NH] + O=[C]c1cccc(CO)c1 | 97.0 |
| C-C | COC(=O)CN[C]=O + OCc1c[c]ccc1 | 102.1 |
| C-C | COC(=O)CNC(=O)c1c[c]ccc1 + [CH2]O | 99.3 |
| C-O | [CH2]c1cccc(C(=O)NCC(=O)OC)c1 + hydroxyl radical ([OH]) | 81.5 |
| C-H | [CH2]OC(=O)CNC(=O)c1cccc(CO)c1 + hydrogen atom ([H]) | 100.0 |
| C-H | COC(=O)[CH]NC(=O)c1cccc(CO)c1 + hydrogen atom ([H]) | 83.9 |
| N-H | COC(=O)C[N]C(=O)c1cccc(CO)c1 + hydrogen atom ([H]) | 110.4 |
| C-H | COC(=O)CNC(=O)c1[c]ccc(CO)c1 + hydrogen atom ([H]) | 111.3 |
| C-H | COC(=O)CNC(=O)c1c[c]cc(CO)c1 + hydrogen atom ([H]) | 112.8 |
| C-H | COC(=O)CNC(=O)c1cc[c]c(CO)c1 + hydrogen atom ([H]) | 113.2 |
| C-H | COC(=O)CNC(=O)c1cccc([CH]O)c1 + hydrogen atom ([H]) | 83.3 |
| O-H | COC(=O)CNC(=O)c1cccc(C[O])c1 + hydrogen atom ([H]) | 104.9 |
| C-H | COC(=O)CNC(=O)c1[c]c(CO)ccc1 + hydrogen atom ([H]) | 112.0 |